# Conformers (calculated, gas phase, atoms numbered as in the SMILES, hydrogens last, from a machine-learned potential, ±0.004 eV)

## NC(=O)C1(/C=N/O)CCCCC1

conformer	shape	energy above the lowest (eV)
1	H13-N1-C2-O3 175°; N1-C2-C4-C5 -38°; C2-C4-C5-N6 95°; C5-N6-O7-H16 -176°; C2 on C4 equatorial; C5 on C4 axial	0.000
2	H13-N1-C2-O3 -163°; N1-C2-C4-C5 -67°; C2-C4-C5-N6 99°; C5-N6-O7-H16 -178°; C2 on C4 axial; C5 on C4 equatorial	0.024
3	H13-N1-C2-O3 -152°; N1-C2-C4-C5 -69°; C2-C4-C5-N6 16°; C5-N6-O7-H16 177°; C2 on C4 axial; C5 on C4 equatorial	0.072
4	H13-N1-C2-O3 5°; N1-C2-C4-C5 -78°; C2-C4-C5-N6 -120°; C5-N6-O7-H16 -179°; C2 on C4 axial; C5 on C4 equatorial	0.119

## NC(=O)C1(/C=N\O)CCCCC1

conformer	shape	energy above the lowest (eV)
1	H13-N1-C2-O3 2°; N1-C2-C4-C5 57°; C2-C4-C5-N6 -81°; C5-N6-O7-H16 -179°; C2 on C4 equatorial; C5 on C4 axial; hydrogen bond N1-H···O7 2.02 Å	0.000
2	H13-N1-C2-O3 -159°; N1-C2-C4-C5 -32°; C2-C4-C5-N6 -56°; C5-N6-O7-H16 -180°; C2 on C4 equatorial; C5 on C4 axial	0.027
3	H13-N1-C2-O3 13°; N1-C2-C4-C5 131°; C2-C4-C5-N6 -59°; C5-N6-O7-H16 176°; C2 on C4 equatorial; C5 on C4 axial	0.073
4	H13-N1-C2-O3 -173°; N1-C2-C4-C5 83°; C2-C4-C5-N6 -179°; C5-N6-O7-H16 -179°; C2 on C4 axial; C5 on C4 equatorial	0.136

## NC(=O)[C@]1(/C=N/O)CCCCCO1

conformer	shape	energy above the lowest (eV)
1	H14-N1-C2-O3 -6°; N1-C2-C4-C5 -126°; C2-C4-C5-N6 -142°; C5-N6-O7-H17 -178°	0.000
2	H14-N1-C2-O3 -176°; N1-C2-C4-C5 -120°; C2-C4-C5-N6 125°; C5-N6-O7-H17 178°	0.004
3	H14-N1-C2-O3 177°; N1-C2-C4-C5 -88°; C2-C4-C5-N6 -101°; C5-N6-O7-H17 -179°	0.065
4	H14-N1-C2-O3 -170°; N1-C2-C4-C5 -91°; C2-C4-C5-N6 3°; C5-N6-O7-H17 178°	0.098
5	H14-N1-C2-O3 7°; N1-C2-C4-C5 54°; C2-C4-C5-N6 -82°; C5-N6-O7-H17 177°	0.106

## NC(=O)[C@]1(CC(=O)c2cccc(CO)c2)CC[C@](F)(C(F)(F)F)C1

conformer	shape	energy above the lowest (eV)
1	H25-N1-C2-O3 -7°; N1-C2-C4-C5 -78°; C2-C4-C5-C6 76°; C4-C5-C6-O7 -1°; C5-C6-C8-C9 2°; hydrogen bond N1-H···O7 1.98 Å	0.000
2	H25-N1-C2-O3 -7°; N1-C2-C4-C5 -80°; C2-C4-C5-C6 75°; C4-C5-C6-O7 -1°; C5-C6-C8-C9 179°; hydrogen bond N1-H···O7 1.98 Å	0.000
3	H25-N1-C2-O3 -7°; N1-C2-C4-C5 -80°; C2-C4-C5-C6 75°; C4-C5-C6-O7 2°; C5-C6-C8-C9 178°; hydrogen bond N1-H···O7 1.99 Å	0.010
4	H25-N1-C2-O3 2°; N1-C2-C4-C5 67°; C2-C4-C5-C6 -77°; C4-C5-C6-O7 5°; C5-C6-C8-C9 178°; hydrogen bond N1-H···O7 1.92 Å	0.016
5	H25-N1-C2-O3 177°; N1-C2-C4-C5 66°; C2-C4-C5-C6 -77°; C4-C5-C6-O7 5°; C5-C6-C8-C9 3°; hydrogen bond N1-H···O7 1.91 Å	0.032